**Conformers, computed (gas phase, atoms numbered as in the SMILES, hydrogens last, machine-learned potential, ±0.1 kcal/mol)**

Nc1ccc([SiH2]CC(F)F)cc1

conformer: shape, energy above the lowest (kcal/mol)
1: H13-N1-C2-C3 -25°; C4-C5-Si6-C7 -94°; C5-Si6-C7-C8 46°; Si6-C7-C8-F9 175°, 0.00
2: H13-N1-C2-C3 -26°; C4-C5-Si6-C7 75°; C5-Si6-C7-C8 -85°; Si6-C7-C8-F9 176°, 0.75
3: H13-N1-C2-C3 -158°; C4-C5-Si6-C7 -90°; C5-Si6-C7-C8 170°; Si6-C7-C8-F9 177°, 0.85
4: H13-N1-C2-C3 -157°; C4-C5-Si6-C7 -101°; C5-Si6-C7-C8 -81°; Si6-C7-C8-F9 52°, 1.18
5: H13-N1-C2-C3 -158°; C4-C5-Si6-C7 -138°; C5-Si6-C7-C8 70°; Si6-C7-C8-F9 -63°, 1.44

C=C[C@]12CC[C@H](CCO)C[C@H]1CC[C@H](S(N)(=O)=O)N2

1: C1-C2-C3-C4 -134°; C5-C6-C7-C8 175°; C6-C7-C8-O9 -61°; C7-C8-O9-H32 67°; C13-C14-S15-N16 -55°; C2 on C3 axial; N19 on C3 equatorial; C7 on C6 equatorial; C12 on C11 axial; C2 on C3 equatorial; C4 on C3 axial; C10 on C11 equatorial; S15 on C14 equatorial, 0.00
2: C1-C2-C3-C4 -14°; C5-C6-C7-C8 63°; C6-C7-C8-O9 -75°; C7-C8-O9-H32 -63°; C13-C14-S15-N16 -56°; C2 on C3 axial; N19 on C3 equatorial; C7 on C6 equatorial; C12 on C11 axial; C2 on C3 equatorial; C4 on C3 axial; C10 on C11 equatorial; S15 on C14 equatorial, 0.46
3: C1-C2-C3-C4 -137°; C5-C6-C7-C8 172°; C6-C7-C8-O9 -174°; C7-C8-O9-H32 -177°; C13-C14-S15-N16 71°; C2 on C3 axial; N19 on C3 equatorial; C7 on C6 equatorial; C12 on C11 axial; C2 on C3 equatorial; C4 on C3 axial; C10 on C11 equatorial; S15 on C14 equatorial, 1.31
4: C1-C2-C3-C4 -99°; C5-C6-C7-C8 61°; C6-C7-C8-O9 58°; C7-C8-O9-H32 178°; C13-C14-S15-N16 -75°; C2 on C3 axial; N19 on C3 equatorial; C7 on C6 equatorial; C12 on C11 axial; C2 on C3 equatorial; C4 on C3 axial; C10 on C11 equatorial; S15 on C14 equatorial, 1.67
5: C1-C2-C3-C4 136°; C5-C6-C7-C8 174°; C6-C7-C8-O9 -178°; C7-C8-O9-H32 59°; C13-C14-S15-N16 -76°; C2 on C3 axial; N19 on C3 equatorial; C7 on C6 equatorial; C12 on C11 axial; C2 on C3 equatorial; C4 on C3 axial; C10 on C11 equatorial; S15 on C14 equatorial, 2.31

C=C[C@]12CC[C@H](CCO)C[C@H]1CC[C@@H](S(N)(=O)=O)N2

1: C1-C2-C3-C4 -106°; C5-C6-C7-C8 57°; C6-C7-C8-O9 57°; C7-C8-O9-H32 64°; C13-C14-S15-N16 60°, 0.00
2: C1-C2-C3-C4 109°; C5-C6-C7-C8 163°; C6-C7-C8-O9 176°; C7-C8-O9-H32 61°; C13-C14-S15-N16 -176°, 0.42
3: C1-C2-C3-C4 -101°; C5-C6-C7-C8 58°; C6-C7-C8-O9 178°; C7-C8-O9-H32 -61°; C13-C14-S15-N16 -175°, 0.64
4: C1-C2-C3-C4 -102°; C5-C6-C7-C8 162°; C6-C7-C8-O9 178°; C7-C8-O9-H32 -180°; C13-C14-S15-N16 -169°, 0.99
5: C1-C2-C3-C4 -107°; C5-C6-C7-C8 56°; C6-C7-C8-O9 57°; C7-C8-O9-H32 62°; C13-C14-S15-N16 172°, 1.88